Bond strengths (computed, isolated molecules, 298.15 K, ±2 kJ/mol):

NCCNC(=O)NCBr

| bond | radicals formed | bond dissociation enthalpy (kJ/mol) |
| --- | --- | --- |
| C-Br | [CH2]NC(=O)NCCN + bromine atom ([Br]) | 274.2 |
| C-C | [CH2]N + [CH2]NC(=O)NCBr | 328.7 |
| C-N | amino radical ([NH2]) + [CH2]CNC(=O)NCBr | 367.2 |
| C-H | N[CH]CNC(=O)NCBr + hydrogen atom ([H]) | 380.8 |
| C-N | [NH]C(=O)NCCN + [CH2]Br | 382.2 |
| C-H | NC[CH]NC(=O)NCBr + hydrogen atom ([H]) | 389.2 |
| C-N | [CH2]CN + [NH]C(=O)NCBr | 394.5 |
| C-N | NCCN[C]=O + [NH]CBr | 395.1 |
| C-H | NCCNC(=O)N[CH]Br + hydrogen atom ([H]) | 401.2 |
| C-N | [NH]CCN + O=[C]NCBr | 405.8 |
| N-H | [NH]CCNC(=O)NCBr + hydrogen atom ([H]) | 415.4 |
| N-H | NCC[N]C(=O)NCBr + hydrogen atom ([H]) | 434.1 |
| N-H | NCCNC(=O)[N]CBr + hydrogen atom ([H]) | 439.8 |

CS(=O)(=O)c1ncccc1F

| bond | radicals formed | bond dissociation enthalpy (kJ/mol) |
| --- | --- | --- |
| C-S | C[S](=O)=O + Fc1[c]nccc1 | 305.1 |
| C-S | methyl radical ([CH3]) + O=[S](=O)c1ncccc1F | 310.1 |
| C-H | [CH2]S(=O)(=O)c1ncccc1F + hydrogen atom ([H]) | 440.6 |
| C-H | CS(=O)(=O)c1n[c]ccc1F + hydrogen atom ([H]) | 459.3 |
| C-H | CS(=O)(=O)c1nc[c]cc1F + hydrogen atom ([H]) | 476.7 |
| C-H | CS(=O)(=O)c1ncc[c]c1F + hydrogen atom ([H]) | 482.0 |
| C-F | CS(=O)(=O)c1[c]cccn1 + fluorine atom ([F]) | 517.8 |

C=Cc1ccc(NC(C)=O)[nH]1

| bond | radicals formed | bond dissociation enthalpy (kJ/mol) |
| --- | --- | --- |
| C-N | C=Cc1ccc([NH])[nH]1 + acetyl radical (C[C]=O) | 303.1 |
| N-H | C=Cc1ccc([N]C(C)=O)[nH]1 + hydrogen atom ([H]) | 332.8 |
| N-H | C=CC1=CC=C(NC(C)=O)[N]1 + hydrogen atom ([H]) | 341.4 |
| C-C | C=Cc1ccc(N[C]=O)[nH]1 + methyl radical ([CH3]) | 379.0 |
| C-H | [CH2]C(=O)Nc1ccc(C=C)[nH]1 + hydrogen atom ([H]) | 406.1 |
| C-H | C=[C]c1ccc(NC(C)=O)[nH]1 + hydrogen atom ([H]) | 435.9 |
| C-H | [CH]=Cc1ccc(NC(C)=O)[nH]1 + hydrogen atom ([H]) | 466.5 |
| C-N | C=Cc1cc[c][nH]1 + CC([NH])=O | 499.3 |
| C-H | C=Cc1[c]cc(NC(C)=O)[nH]1 + hydrogen atom ([H]) | 500.5 |
| C-H | C=Cc1c[c]c(NC(C)=O)[nH]1 + hydrogen atom ([H]) | 502.3 |
| C-C | vinyl radical ([CH]=C) + CC(=O)Nc1cc[c][nH]1 | 527.9 |